Computed vibrations (gas phase, harmonic)

C1C[C@@H]2CC[C@@H]2[C@H](O[C@H]2CC[C@@H]3CCN[C@@H]32)C1, C15H25NO:

Vibrational wavenumbers, cm⁻¹: 23, 34, 68, 94, 126, 170, 187, 198, 236, 251, 281, 333, 354, 378, 392, 439, 464, 504, 550, 558, 594, 605, 607, 666, 713, 758, 788, 803, 825, 861, 890, 903, 908, 911, 922, 927, 941, 942, 963, 970, 984, 999, 1005, 1019, 1031, 1055, 1066, 1072, 1077, 1117, 1118, 1140, 1142, 1155, 1161, 1167, 1178, 1202, 1205, 1215, 1221, 1230, 1234, 1250, 1257, 1263, 1270, 1281, 1303, 1305, 1315, 1319, 1329, 1339, 1341, 1347, 1356, 1359, 1368, 1378, 1383, 1386, 1398, 1410, 1424, 1439, 1485, 1492, 1493, 1494, 1496, 1504, 1507, 1513, 1526, 2945, 2967, 2983, 3017, 3024, 3028, 3037, 3039, 3042, 3056, 3060, 3061, 3065, 3066, 3080, 3081, 3084, 3092, 3093, 3097, 3105, 3109, 3114, 3124, 3524
Zero-point energy: 241.8 kcal/mol
Entropy at 298.15 K (vibrations below 60 cm^-1 counted as 60): 505.7 J/(mol K)
Rotational constants (GHz): 1.010, 0.261, 0.239

C1C[C@@H]2CC[C@@H]2[C@@H]2C[C@@H]2CN1, C10H17N:

Vibrational wavenumbers, cm⁻¹: 128, 163, 206, 216, 258, 284, 334, 344, 415, 426, 488, 529, 604, 650, 734, 754, 783, 813, 854, 875, 896, 906, 933, 944, 954, 986, 1024, 1036, 1046, 1053, 1067, 1088, 1115, 1146, 1153, 1164, 1176, 1181, 1211, 1228, 1240, 1258, 1262, 1275, 1283, 1300, 1312, 1344, 1358, 1390, 1404, 1412, 1417, 1439, 1485, 1487, 1498, 1503, 1509, 1516, 1521, 2980, 3016, 3040, 3048, 3050, 3062, 3070, 3074, 3085, 3091, 3113, 3125, 3129, 3133, 3140, 3225, 3523
Zero-point energy: 161.9 kcal/mol
Entropy at 298.15 K (vibrations below 60 cm^-1 counted as 60): 389.6 J/(mol K)
Rotational constants (GHz): 1.474, 1.177, 0.790

C1C[C@@H]2CC[C@@H]2[C@H]2C[C@@H]2CN1, C10H17N:

Vibrational wavenumbers, cm⁻¹: 101, 115, 160, 210, 255, 280, 304, 366, 377, 391, 457, 495, 560, 665, 722, 756, 771, 809, 875, 893, 907, 916, 936, 954, 961, 972, 990, 1029, 1032, 1059, 1070, 1077, 1113, 1122, 1148, 1166, 1181, 1192, 1224, 1231, 1246, 1254, 1260, 1268, 1279, 1291, 1310, 1327, 1351, 1359, 1394, 1394, 1414, 1458, 1475, 1484, 1487, 1501, 1505, 1510, 1519, 2966, 2977, 3013, 3033, 3044, 3056, 3057, 3063, 3067, 3070, 3108, 3124, 3131, 3144, 3157, 3222, 3548
Zero-point energy: 161.1 kcal/mol
Entropy at 298.15 K (vibrations below 60 cm^-1 counted as 60): 399.5 J/(mol K)
Rotational constants (GHz): 1.675, 1.030, 0.712

C1C[C@@H]2CC[C@@H]2CCN1, C8H15N:

Vibrational wavenumbers, cm⁻¹: 88, 152, 223, 274, 309, 341, 398, 415, 525, 531, 645, 738, 762, 794, 856, 873, 902, 949, 954, 972, 992, 1008, 1030, 1063, 1084, 1121, 1136, 1180, 1194, 1203, 1229, 1235, 1260, 1267, 1273, 1286, 1298, 1332, 1342, 1360, 1368, 1396, 1405, 1430, 1478, 1483, 1492, 1494, 1504, 1507, 1508, 2929, 2934, 3022, 3029, 3035, 3047, 3055, 3061, 3071, 3073, 3076, 3081, 3106, 3123, 3539
Zero-point energy: 139.9 kcal/mol
Entropy at 298.15 K (vibrations below 60 cm^-1 counted as 60): 366.6 J/(mol K)
Rotational constants (GHz): 2.775, 1.426, 1.054

C1C[C@@H]2CC[C@H]2CCN1, C8H15N:

Vibrational wavenumbers, cm⁻¹: 114, 159, 218, 286, 317, 332, 408, 463, 476, 535, 629, 732, 762, 800, 851, 862, 915, 929, 936, 958, 964, 1027, 1056, 1079, 1093, 1130, 1144, 1168, 1186, 1213, 1220, 1245, 1261, 1262, 1268, 1289, 1303, 1328, 1343, 1370, 1375, 1397, 1413, 1429, 1482, 1483, 1487, 1492, 1502, 1508, 1509, 2940, 2968, 3012, 3020, 3025, 3047, 3055, 3055, 3067, 3069, 3076, 3082, 3111, 3122, 3566
Zero-point energy: 140.0 kcal/mol
Entropy at 298.15 K (vibrations below 60 cm^-1 counted as 60): 364.0 J/(mol K)
Rotational constants (GHz): 2.595, 1.505, 1.044

C1C[C@@H]2CC[C@@H]2CN1, C7H13N:

Vibrational wavenumbers, cm⁻¹: 169, 182, 308, 340, 367, 456, 493, 626, 633, 760, 783, 798, 876, 890, 923, 939, 952, 974, 980, 1034, 1074, 1089, 1135, 1162, 1171, 1184, 1225, 1248, 1256, 1264, 1273, 1311, 1342, 1352, 1362, 1388, 1394, 1402, 1476, 1484, 1491, 1494, 1501, 1513, 3012, 3026, 3031, 3048, 3054, 3058, 3062, 3066, 3085, 3089, 3109, 3126, 3497
Zero-point energy: 122.0 kcal/mol
Entropy at 298.15 K (vibrations below 60 cm^-1 counted as 60): 338.4 J/(mol K)
Rotational constants (GHz): 3.390, 2.042, 1.540